Computed proton affinities (gas phase, 298.15 K, machine-learned potential, ±0.5 kcal/mol)

CS(=O)CSC(=O)Cc1ccccc1:

| ion formed | atom | proton affinity (kcal/mol) |
| --- | --- | --- |
| CS(=[OH+])CSC(=O)Cc1ccccc1 | O | 218.2 |
| CS(=O)C[SH+]C(=O)Cc1ccccc1 | S | 198.1 |

C=CC(C=O)C(F)F:

| ion formed | atom | proton affinity (kcal/mol) |
| --- | --- | --- |
| C=CC(C=[OH+])C(F)F | O | 186.5 |